Conformers (calculated, gas phase, atoms numbered as in the SMILES, hydrogens last, machine-learned potential, ±0.4 kJ/mol):

O=C[C@@]1(NC/C=N/O)CN[C@@H](Cl)SC1:

conformer,shape,energy above the lowest (kJ/mol)
1,O1-C2-C3-N4 -135°; C2-C3-N4-C5 74°; C3-N4-C5-C6 -173°; N4-C5-C6-N7 124°; C6-N7-O8-H20 179°; C2 on C3 equatorial; N4 on C3 axial; Cl12 on C11 axial,0.00
2,O1-C2-C3-N4 -153°; C2-C3-N4-C5 81°; C3-N4-C5-C6 -70°; N4-C5-C6-N7 114°; C6-N7-O8-H20 177°; C2 on C3 equatorial; N4 on C3 axial; Cl12 on C11 axial,7.06
3,O1-C2-C3-N4 106°; C2-C3-N4-C5 -70°; C3-N4-C5-C6 158°; N4-C5-C6-N7 -11°; C6-N7-O8-H20 -179°; C2 on C3 equatorial; N4 on C3 axial; Cl12 on C11 axial,10.78
4,O1-C2-C3-N4 -140°; C2-C3-N4-C5 75°; C3-N4-C5-C6 -169°; N4-C5-C6-N7 124°; C6-N7-O8-H20 179°; C2 on C3 equatorial; N4 on C3 axial; Cl12 on C11 axial,14.59

O=C[C@@]1(NC/C=N/O)CN[C@H](Cl)SC1:

conformer,shape,energy above the lowest (kJ/mol)
1,O1-C2-C3-N4 -19°; C2-C3-N4-C5 149°; C3-N4-C5-C6 72°; N4-C5-C6-N7 -118°; C6-N7-O8-H20 -176°; C2 on C3 axial; N4 on C3 equatorial; Cl12 on C11 axial; hydrogen bond N4-H···O1 2.08 Å,0.00
2,O1-C2-C3-N4 27°; C2-C3-N4-C5 62°; C3-N4-C5-C6 -158°; N4-C5-C6-N7 10°; C6-N7-O8-H20 180°; C2 on C3 axial; N4 on C3 equatorial; Cl12 on C11 axial,1.31
3,O1-C2-C3-N4 -96°; C2-C3-N4-C5 -53°; C3-N4-C5-C6 -171°; N4-C5-C6-N7 -119°; C6-N7-O8-H20 180°; C2 on C3 axial; N4 on C3 equatorial; Cl12 on C11 axial,5.57
4,O1-C2-C3-N4 26°; C2-C3-N4-C5 -72°; C3-N4-C5-C6 -99°; N4-C5-C6-N7 -1°; C6-N7-O8-H20 -180°; C2 on C3 axial; N4 on C3 equatorial; Cl12 on C11 axial,7.71

O=C(Cc1ncon1)c1ccccc1NO:

conformer,shape,energy above the lowest (kJ/mol)
1,O1-C2-C3-C4 -7°; C2-C3-C4-N5 -76°; O1-C2-C9-C10 -174°; C13-C14-N15-O16 26°; C14-N15-O16-H25 -122°; hydrogen bond N15-H···O1 1.91 Å,0.00
2,O1-C2-C3-C4 118°; C2-C3-C4-N5 -48°; O1-C2-C9-C10 168°; C13-C14-N15-O16 -24°; C14-N15-O16-H25 120°; hydrogen bond N15-H···O1 1.92 Å,0.10
3,O1-C2-C3-C4 2°; C2-C3-C4-N5 77°; O1-C2-C9-C10 -178°; C13-C14-N15-O16 26°; C14-N15-O16-H25 -122°; hydrogen bond N15-H···O1 1.91 Å,0.22
4,O1-C2-C3-C4 43°; C2-C3-C4-N5 71°; O1-C2-C9-C10 47°; C13-C14-N15-O16 -125°; C14-N15-O16-H25 -125°; hydrogen bond O16-H···N5 1.92 Å,3.20

CCCc1nnc(OC(F)(F)F)c2cc(Oc3ncco3)ccc12:

conformer,shape,energy above the lowest (kJ/mol)
1,C1-C2-C3-C4 180°; C2-C3-C4-N5 99°; N6-C7-O8-C9 1°; C7-O8-C9-F10 -62°; C14-C15-O16-C17 1°,0.00
2,C1-C2-C3-C4 179°; C2-C3-C4-N5 99°; N6-C7-O8-C9 -2°; C7-O8-C9-F10 63°; C14-C15-O16-C17 139°,2.13
3,C1-C2-C3-C4 -63°; C2-C3-C4-N5 103°; N6-C7-O8-C9 1°; C7-O8-C9-F10 62°; C14-C15-O16-C17 135°,2.72
4,C1-C2-C3-C4 180°; C2-C3-C4-N5 -1°; N6-C7-O8-C9 3°; C7-O8-C9-F10 61°; C14-C15-O16-C17 -139°,4.37
5,C1-C2-C3-C4 71°; C2-C3-C4-N5 13°; N6-C7-O8-C9 1°; C7-O8-C9-F10 180°; C14-C15-O16-C17 140°,5.49

C=CCCC(=O)[C@@H](O)CO:

conformer,shape,energy above the lowest (kJ/mol)
1,C1-C2-C3-C4 114°; C2-C3-C4-C5 68°; C3-C4-C5-O6 17°; C4-C5-C7-O8 -172°; C5-C7-O8-H19 -11°; hydrogen bond O8-H···O6 1.98 Å,0.00
2,C1-C2-C3-C4 -117°; C2-C3-C4-C5 -179°; C3-C4-C5-O6 14°; C4-C5-C7-O8 -173°; C5-C7-O8-H19 -11°; hydrogen bond O8-H···O6 1.98 Å,0.68
3,C1-C2-C3-C4 0°; C2-C3-C4-C5 -76°; C3-C4-C5-O6 -7°; C4-C5-C7-O8 -176°; C5-C7-O8-H19 -10°; hydrogen bond O8-H···O6 1.96 Å,3.01
4,C1-C2-C3-C4 -117°; C2-C3-C4-C5 -178°; C3-C4-C5-O6 15°; C4-C5-C7-O8 179°; C5-C7-O8-H19 3°; hydrogen bond O8-H···O6 1.99 Å; hydrogen bond O10-H···O8 2.25 Å,6.27
5,C1-C2-C3-C4 -114°; C2-C3-C4-C5 -67°; C3-C4-C5-O6 -15°; C4-C5-C7-O8 167°; C5-C7-O8-H19 12°; hydrogen bond O8-H···O6 2.00 Å; hydrogen bond O10-H···O8 2.24 Å,6.29

Nc1ccc(Cc2ccccc2)o1:

conformer,shape,energy above the lowest (kJ/mol)
1,H14-N1-C2-C3 -142°; C4-C5-C6-C7 3°; C5-C6-C7-C8 -89°,0.00
2,H14-N1-C2-C3 145°; C4-C5-C6-C7 0°; C5-C6-C7-C8 94°,0.00
3,H14-N1-C2-C3 -22°; C4-C5-C6-C7 111°; C5-C6-C7-C8 100°,1.20
4,H14-N1-C2-C3 -19°; C4-C5-C6-C7 110°; C5-C6-C7-C8 80°,1.87
5,H14-N1-C2-C3 -16°; C4-C5-C6-C7 -98°; C5-C6-C7-C8 -31°,3.70